# Reaction enthalpies from bond strengths, calculated (isolated molecules, 298.15 K, bond dissociation enthalpies in kcal/mol, ±0.5 kcal/mol)

O=[N+]([O-])c1ccsn1 + methane (C) → Cc1cc([N+](=O)[O-])ns1 + hydrogen ([H][H])
Broken: C-H in O=[N+]([O-])c1ccsn1 117.5, C-H in methane (C) 104.7
Formed: C-C in Cc1cc([N+](=O)[O-])ns1 109.2, H-H in hydrogen ([H][H]) 104.1
ΔH = 222.2 - 213.3 = 8.9 kcal/mol